A distorted molecule: calculated positions (Å), displacements from the relaxed shape (Å), forces (eV/Å, ±0.009) and work on the way back, half of force times distance (eV); atoms in the order of the SMILES, hydrogens last

C/N=C(/CO)CC#N

16
positions, displacements, forces, work
C -1.443 -1.287 -0.653 0.000 0.000 0.000 -2.503 2.228 0.321 0.000
N -0.512 -0.979 0.422 0.000 0.000 0.000 -0.449 -0.027 -0.228 0.000
C 0.126 0.114 0.405 0.000 0.000 0.000 0.113 0.152 -0.031 0.000
C 1.084 0.391 1.531 0.000 0.000 0.000 -0.025 -0.018 0.004 0.000
O 1.118 -0.648 2.461 0.000 0.000 0.000 0.021 0.009 -0.011 0.000
C 0.014 1.190 -0.660 0.000 0.000 0.000 -0.031 0.038 0.044 0.000
C 0.683 0.794 -1.898 0.000 0.000 0.000 0.029 -0.030 -0.066 0.000
N 1.214 0.464 -2.872 0.000 0.000 0.000 -0.035 0.017 0.065 0.000
H -2.559 -0.412 -0.611 -0.257 0.202 0.009 3.380 -2.696 -0.189 0.707
H -0.975 -1.203 -1.636 0.000 0.000 0.000 -0.209 0.216 0.011 0.000
H -1.804 -2.302 -0.527 0.000 0.000 0.000 -0.290 0.186 0.069 0.000
H 2.078 0.560 1.102 0.000 0.000 0.000 0.019 0.003 -0.008 0.000
H 0.783 1.328 2.017 0.000 0.000 0.000 -0.003 -0.015 -0.016 0.000
H 0.504 -1.314 2.120 0.000 0.000 0.000 -0.012 -0.018 0.016 0.000
H -1.034 1.391 -0.884 0.000 0.000 0.000 -0.012 -0.032 0.012 0.000
H 0.465 2.117 -0.306 0.000 0.000 0.000 0.009 -0.013 0.007 0.000

Sum of the work: 0.707 eV. Energy above the relaxed shape: 0.964 eV